## Acidities (computed, gas phase, 298.15 K, ±0.5 kcal/mol)

### CC=CC(=O)CCN

ion formed: atom; deprotonation enthalpy (kcal/mol)
CC=CC(=O)[CH-]CN: C; 361.4
CC=CC(=O)CC[NH-]: N; 388.6

### CC=CC(=O)CCc1ccccc1

CC=CC(=O)[CH-]Cc1ccccc1: C; 358.6

### CC=CC(=O)CF

CC=CC(=O)[CH-]F: C; 360.8

### CC=CC(=O)COC

CC=CC(=O)[CH-]OC: C; 360.6

### CC=CC(=O)CS

CC=CC(=O)C[S-]: S; 343.6
CC=CC(=O)[CH-]S: C; 352.7